# Computed geometry (gas phase, Å, at the energy minimum)

## NC(=O)[C@@H]1O[C@@H]1C1CC1, C6H9NO2

18
C6H9NO2
N 2.29 -1.12 0.44
C 2.14 0.22 0.59
O 2.90 1.05 0.15
C 0.91 0.63 1.34
O 0.05 -0.42 1.82
C -0.44 0.45 0.78
C -0.71 -0.14 -0.55
C -2.13 -0.52 -0.87
C -1.52 0.69 -1.52
H 3.13 -1.46 0.01
H 1.67 -1.74 0.93
H 1.08 1.45 2.03
H -1.20 1.14 1.13
H 0.08 -0.75 -0.96
H -2.87 -0.36 -0.11
H -2.28 -1.40 -1.48
H -1.85 1.66 -1.18
H -1.25 0.63 -2.56

Rotational constants (GHz): 2.973, 1.064, 0.980

## NC(=O)[C@@H]1O[C@H]1C1CC1, C6H9NO2

18
C6H9NO2
N -0.80 -2.03 2.21
C -0.85 -2.20 0.87
O -1.47 -3.08 0.31
C -0.09 -1.17 0.09
O 0.72 -0.26 0.84
C -0.45 0.25 0.18
C -0.22 1.19 -0.94
C 0.75 2.33 -0.75
C 1.09 1.19 -1.66
H -0.14 -1.38 2.59
H -1.24 -2.71 2.80
H 0.35 -1.54 -0.84
H -1.25 0.51 0.87
H -1.10 1.40 -1.53
H 0.50 3.28 -1.18
H 1.27 2.36 0.20
H 1.84 0.50 -1.31
H 1.08 1.36 -2.73

Rotational constants (GHz): 4.654, 0.883, 0.818

## NC(=O)[C@@H]1O[C@H]1[C@H]1CO1, C5H7NO3

16
C5H7NO3
N -2.54 0.51 1.08
C -1.66 1.38 0.53
O -1.70 2.59 0.68
C -0.57 0.73 -0.26
O -0.68 -0.68 -0.47
C 0.35 -0.20 0.39
C 1.75 -0.36 -0.11
C 2.09 -1.41 -1.07
O 1.96 -0.04 -1.47
H -2.55 -0.44 0.77
H -3.34 0.89 1.56
H -0.21 1.30 -1.11
H 0.20 -0.42 1.44
H 2.51 0.00 0.57
H 3.09 -1.80 -1.10
H 1.29 -2.05 -1.42

Rotational constants (GHz): 4.640, 0.919, 0.838

## NC(=O)[C@@H]1O[C@H]1CCO, C5H9NO3

18
C5H9NO3
N -1.62 -1.20 2.22
C -1.04 0.01 2.10
O -0.87 0.79 3.02
C -0.54 0.33 0.72
O -0.90 -0.59 -0.32
C 0.48 -0.52 0.10
C 1.49 -0.00 -0.89
C 0.94 1.01 -1.88
O 0.03 0.44 -2.80
H -2.04 -1.45 3.10
H -1.87 -1.71 1.39
H -0.60 1.38 0.47
H 0.78 -1.39 0.67
H 2.31 0.43 -0.33
H 1.88 -0.85 -1.46
H 1.76 1.41 -2.47
H 0.48 1.86 -1.35
H -0.67 0.04 -2.28

Rotational constants (GHz): 3.937, 0.849, 0.802

## NC(=O)[C@@H]1O[C@@H]1CCl, C4H6ClNO2

14
C4H6ClNO2
N 0.67 1.26 1.35
C 0.37 1.48 0.05
O 0.99 2.22 -0.69
C -0.82 0.72 -0.46
O -1.46 -0.18 0.45
C -0.78 -0.73 -0.67
C 0.44 -1.54 -0.41
Cl -0.01 -3.17 0.16
H 0.04 0.73 1.92
H 1.40 1.81 1.77
H -1.48 1.31 -1.08
H -1.45 -1.14 -1.42
H 1.07 -1.09 0.35
H 1.01 -1.67 -1.33

Rotational constants (GHz): 3.665, 0.892, 0.858

## NC(=O)[C@@H]1O[C@H]1CCl, C4H6ClNO2

14
C4H6ClNO2
N 2.28 -0.68 0.11
C 1.25 -0.81 0.98
O 1.36 -0.98 2.18
C -0.11 -0.68 0.35
O -0.16 -0.61 -1.08
C -0.48 0.56 -0.34
C -1.91 0.99 -0.38
Cl -2.23 1.91 -1.88
H 3.21 -0.82 0.46
H 2.10 -0.70 -0.87
H -0.88 -1.28 0.82
H 0.26 1.35 -0.41
H -2.57 0.13 -0.38
H -2.14 1.64 0.45

Rotational constants (GHz): 5.259, 0.727, 0.686